## Calculated conformers (isolated molecules, atoms numbered as in the SMILES, hydrogens last, ±0.1 kcal/mol)

### CCO[C@@]1(C#CO)O[C@@]2(C)CO[C@H]2[C@H]1S(C)(=O)=O

{"conformer": "1", "shape": "C1-C2-O3-C4 -179°; C2-O3-C4-C5 -57°; C13-C14-S15-C16 61°", "relative_energy_kcal_per_mol": 0.00}
{"conformer": "2", "shape": "C1-C2-O3-C4 125°; C2-O3-C4-C5 -55°; C13-C14-S15-C16 60°", "relative_energy_kcal_per_mol": 1.14}

### CCO[C@@]1(C#CO)O[C@]2(C)CO[C@@H]2[C@@H]1S(C)(=O)=O

{"conformer": "1", "shape": "C1-C2-O3-C4 179°; C2-O3-C4-C5 -58°; C13-C14-S15-C16 -66°; hydrogen bond O7-H···O17 2.26 Å", "relative_energy_kcal_per_mol": 0.00}
{"conformer": "2", "shape": "C1-C2-O3-C4 -179°; C2-O3-C4-C5 -57°; C13-C14-S15-C16 57°", "relative_energy_kcal_per_mol": 0.09}
{"conformer": "3", "shape": "C1-C2-O3-C4 -178°; C2-O3-C4-C5 -54°; C13-C14-S15-C16 -48°", "relative_energy_kcal_per_mol": 1.19}
{"conformer": "4", "shape": "C1-C2-O3-C4 -67°; C2-O3-C4-C5 -40°; C13-C14-S15-C16 57°", "relative_energy_kcal_per_mol": 1.93}
{"conformer": "5", "shape": "C1-C2-O3-C4 -67°; C2-O3-C4-C5 -38°; C13-C14-S15-C16 -46°", "relative_energy_kcal_per_mol": 2.25}

### CCO[C@@]1(C#CO)O[C@]2(C)CO[C@@H]2[C@H]1S(C)(=O)=O

{"conformer": "1", "shape": "C1-C2-O3-C4 -177°; C2-O3-C4-C5 -56°; C13-C14-S15-C16 57°", "relative_energy_kcal_per_mol": 0.00}
{"conformer": "2", "shape": "C1-C2-O3-C4 -176°; C2-O3-C4-C5 -54°; C13-C14-S15-C16 -77°", "relative_energy_kcal_per_mol": 0.04}

### C=C[C@@H](O/C=C/CO)OC(C)=O

{"conformer": "1", "shape": "C1-C2-C3-O4 134°; C2-C3-O4-C5 -167°; C3-O4-C5-C6 -2°; C5-C6-C7-O8 114°; C6-C7-O8-H21 -54°", "relative_energy_kcal_per_mol": 0.00}
{"conformer": "2", "shape": "C1-C2-C3-O4 133°; C2-C3-O4-C5 -167°; C3-O4-C5-C6 -1°; C5-C6-C7-O8 -116°; C6-C7-O8-H21 51°", "relative_energy_kcal_per_mol": 0.20}
{"conformer": "3", "shape": "C1-C2-C3-O4 124°; C2-C3-O4-C5 -163°; C3-O4-C5-C6 -168°; C5-C6-C7-O8 -118°; C6-C7-O8-H21 53°", "relative_energy_kcal_per_mol": 0.50}
{"conformer": "4", "shape": "C1-C2-C3-O4 125°; C2-C3-O4-C5 -164°; C3-O4-C5-C6 -167°; C5-C6-C7-O8 115°; C6-C7-O8-H21 -52°", "relative_energy_kcal_per_mol": 0.52}
{"conformer": "5", "shape": "C1-C2-C3-O4 130°; C2-C3-O4-C5 -167°; C3-O4-C5-C6 4°; C5-C6-C7-O8 114°; C6-C7-O8-H21 65°", "relative_energy_kcal_per_mol": 1.08}

### C=C[C@@H](O/C=C\CO)OC(C)=O

{"conformer": "1", "shape": "C1-C2-C3-O4 126°; C2-C3-O4-C5 -170°; C3-O4-C5-C6 -127°; C5-C6-C7-O8 70°; C6-C7-O8-H21 -60°", "relative_energy_kcal_per_mol": 0.00}
{"conformer": "2", "shape": "C1-C2-C3-O4 126°; C2-C3-O4-C5 -167°; C3-O4-C5-C6 -164°; C5-C6-C7-O8 -119°; C6-C7-O8-H21 57°", "relative_energy_kcal_per_mol": 0.53}
{"conformer": "3", "shape": "C1-C2-C3-O4 136°; C2-C3-O4-C5 -168°; C3-O4-C5-C6 -165°; C5-C6-C7-O8 121°; C6-C7-O8-H21 -57°", "relative_energy_kcal_per_mol": 0.87}
{"conformer": "4", "shape": "C1-C2-C3-O4 21°; C2-C3-O4-C5 -144°; C3-O4-C5-C6 -178°; C5-C6-C7-O8 -42°; C6-C7-O8-H21 55°", "relative_energy_kcal_per_mol": 0.99}
{"conformer": "5", "shape": "C1-C2-C3-O4 136°; C2-C3-O4-C5 -168°; C3-O4-C5-C6 -170°; C5-C6-C7-O8 -119°; C6-C7-O8-H21 58°", "relative_energy_kcal_per_mol": 1.00}

### CS(=O)(=O)[C@@H]1C(=O)OC[C@@H]1Cc1ccccc1

{"conformer": "1", "shape": "C1-S2-C5-C6 -58°; C9-C10-C11-C12 62°; C10-C11-C12-C13 78°", "relative_energy_kcal_per_mol": 0.00}
{"conformer": "2", "shape": "C1-S2-C5-C6 -59°; C9-C10-C11-C12 162°; C10-C11-C12-C13 114°", "relative_energy_kcal_per_mol": 0.88}
{"conformer": "3", "shape": "C1-S2-C5-C6 -58°; C9-C10-C11-C12 160°; C10-C11-C12-C13 110°", "relative_energy_kcal_per_mol": 0.89}